Electron affinities of radicals (calculated, gas phase, 298.15 K, ±3 kJ/mol)

radical,anion,electron affinity (kJ/mol)
C#Cn1c([N+](=O)[O-])cnc1C(C)(C)C(C[O])SC,C#Cn1c([N+](=O)[O-])cnc1C(C)(C)C(C[O-])SC,251.5
[C]#Cn1c([N+](=O)[O-])cnc1C(C)(C)C(CO)SC,[C-]#Cn1c([N+](=O)[O-])cnc1C(C)(C)C(CO)SC,394.1